Calculated enthalpies of homolysis of CC(=O)c1ccc(N)s1 (gas phase, 298.15 K, ±2 kJ/mol)

bond  radicals formed                             enthalpy of homolysis (kJ/mol)
C-C   methyl radical ([CH3]) + Nc1ccc([C]=O)s1    352.6
C-C   acetyl radical (C[C]=O) + Nc1cc[c]s1        444.5
C-N   CC(=O)c1cc[c]s1 + amino radical ([NH2])     445.6
C-H   [CH2]C(=O)c1ccc(N)s1 + hydrogen atom ([H])  404.7
C-H   CC(=O)c1[c]cc(N)s1 + hydrogen atom ([H])    480.1
C-H   CC(=O)c1c[c]c(N)s1 + hydrogen atom ([H])    486.1
N-H   CC(=O)c1ccc([NH])s1 + hydrogen atom ([H])   345.6